# Reaction thermochemistry, calculated (gas phase, 298.15 K, ±0.6 kcal/mol)

reaction: ΔH (kcal/mol), Gibbs energy of reaction (kcal/mol), log10 K
- CN(C)CCCO ⇌ CN(C)CCC=O + hydrogen ([H][H]): 19.7, 10.1, -7.4
- CN(C)CCN(C)C + methane (C) ⇌ CCN(C)C + trimethylamine (CN(C)C): 2.8, 0.6, -0.4
- CN(C)CC[N+](=O)[O-] + methane (C) ⇌ CC[N+](=O)[O-] + trimethylamine (CN(C)C): 3.4, 1.9, -1.4
- COC(=O)CCC(=O)OO + chlorine (ClCl) ⇌ O=C(CCC(=O)OCCl)OO + hydrogen chloride (Cl): -27.0, -26.8, 19.7
- COC(=O)CCCC(=O)O + water (O) ⇌ methanol (CO) + O=C(O)CCCC(=O)O: 4.2, 3.6, -2.7
- COC(=O)CCCC(C)=O + hydrogen cyanide (C#N) ⇌ COC(=O)CCCC(C)(O)C#N: -9.6, 1.5, -1.1